Conformers of O[C@H]1CNCOC1, calculated (isolated molecules, atoms numbered as in the SMILES, hydrogens last, ±0.004 eV)

conformer	shape	energy above the lowest (eV)
1	H8-O1-C2-C3 -85°; O1 on C2 axial	0.000
2	H8-O1-C2-C3 174°; O1 on C2 equatorial	0.065
3	H8-O1-C2-C3 -59°; O1 on C2 equatorial	0.074
4	H8-O1-C2-C3 62°; O1 on C2 axial	0.098
5	H8-O1-C2-C3 73°; O1 on C2 equatorial	0.213